Geometry, computed (gas phase, Å, at the energy minimum)

20
C9H10O
H -3.81 0.12 4.13
O -0.25 -1.10 -0.38
H 2.21 -0.37 0.35
C -1.37 0.16 1.36
H 0.33 -2.24 -2.38
H -0.28 0.89 -0.92
H 1.26 -1.55 -3.83
C 0.84 -1.41 -2.84
H 1.14 2.51 0.17
C -3.11 0.13 3.33
C -1.09 -0.95 0.67
H -1.57 -1.89 0.91
C 0.96 -0.24 -2.22
C 1.56 0.44 0.06
H 2.65 1.93 1.08
H -0.88 1.10 1.16
C 0.43 0.06 -0.85
H 1.48 0.59 -2.69
C -2.31 0.13 2.43
C 1.80 1.69 0.46
SMILES: C#C/C=C/OC(C=C)C=C

41
C13H23NO4
H 0.12 -0.87 0.53
C -1.35 0.67 0.28
H -2.00 2.12 -1.24
H 0.31 -2.86 3.35
C 0.06 0.14 0.09
H 3.50 -0.00 -4.83
N -0.91 0.03 2.71
H 1.84 0.79 0.42
H -2.49 2.43 2.97
H -0.49 -2.19 4.77
C -2.38 2.82 0.80
H 0.82 -1.29 4.00
C 0.45 0.02 -1.37
H -0.86 2.62 2.31
H 3.35 0.76 -3.23
C -0.03 -1.94 3.82
O 0.96 1.00 0.77
C 2.15 -1.35 -2.20
C 0.93 -2.22 -2.08
H -0.01 0.43 2.88
O -2.00 -1.94 2.47
O 1.87 -0.22 -1.40
H 0.25 0.96 -1.89
H -3.44 2.57 0.68
H 3.08 -1.78 -1.80
H -2.29 3.91 0.76
C -1.07 -1.30 2.93
H 0.96 -2.76 -1.13
C -1.86 2.23 2.11
H -2.03 -0.02 -0.22
H 0.85 -2.94 -2.89
H -1.08 -1.53 -1.55
C -1.54 2.10 -0.25
O 2.32 -1.01 -3.54
H -0.57 2.59 -0.32
C -1.77 0.74 1.79
H 4.36 -0.69 -3.44
H -2.75 0.29 1.89
C 3.44 -0.19 -3.76
C -0.19 -1.18 -2.08
H -0.47 -0.93 -3.09
SMILES: CO[C@@H]1CC[C@@H]([C@@H](O)[C@@H]2CCC[C@@H]2NC(C)=O)O1

41
C13H23NO4
O -2.15 1.99 0.53
H -2.88 -2.37 -1.25
H 0.14 -2.16 -1.56
H -1.24 -0.42 0.46
C 1.47 -0.33 0.47
C 0.50 0.21 -0.57
H -4.49 1.74 1.73
H -3.95 0.10 -1.21
H 0.32 1.27 -0.35
H -5.29 1.06 0.30
H -1.89 -3.07 -2.52
H -0.74 -2.67 -0.11
H 1.54 -1.41 0.40
H -4.79 2.76 0.33
H -1.41 1.08 -1.93
O 2.77 0.23 0.16
H 1.72 2.23 1.68
C -1.99 -2.21 -1.86
H 2.37 1.48 3.15
H -1.28 -0.82 -3.34
H 3.96 1.65 0.94
C -1.84 0.16 -1.53
H 5.84 0.26 1.10
C -3.15 1.43 0.11
H 0.10 0.46 1.98
C -4.53 1.75 0.64
H 1.33 -0.64 2.62
H 5.70 -1.20 2.11
C 1.14 0.15 1.89
H -3.03 -0.73 -3.13
H 4.89 -1.12 0.53
O 4.05 -0.04 2.09
O 1.05 0.07 -1.87
H 1.96 0.37 -1.81
C -0.77 -1.99 -0.97
C -2.09 -0.88 -2.61
C -0.84 -0.51 -0.55
N -3.09 0.49 -0.86
C 3.31 0.85 1.30
C 2.11 1.31 2.11
C 5.18 -0.55 1.41
SMILES: CO[C@@H]1CC[C@@H]([C@@H](O)[C@@H]2CCC[C@H]2NC(C)=O)O1